Computed isomers (gas phase, 298.15 K)

**C12H13N5O3S2 (±0.014 eV)**

| isomer | enthalpy above the lowest of these (eV) |
| --- | --- |
| O=S(=O)(Nc1ccc2c(c1)CCCS2)c1nc(/C=N/O)n[nH]1 | 0.000 |
| O=S(=O)(Nc1ccc2c(c1)CCCS2)c1nc(/C=N\O)n[nH]1 | 0.018 |

**C8H18N2 (±0.02 eV)**

| isomer | enthalpy above the lowest of these (eV) |
| --- | --- |
| CC(C)(C)C1NCCCN1 | 0.000 |
| CN(C)[C@@H]1CCCC[C@H]1N | 0.186 |
| CN(C)[C@H]1CC[C@H](N)CC1 | 0.243 |
| C[C@@H]1CCNC[C@H]1N(C)C | 0.532 |
| CNC1CCCNCCC1 | 0.711 |
| CC(C)C1CCN(N)CC1 | 0.730 |

**C10H12O5 (±0.03 eV)**

| isomer | enthalpy above the lowest of these (eV) |
| --- | --- |
| O=C(O)C[C@@H](O)[C@@H](O)Oc1ccccc1 | 0.000 |
| CC(=O)OCC(O)(O)Oc1ccccc1 | 0.035 |
| CC(=O)O[C@@H](CC(=O)O)Cc1ccco1 | 0.056 |
| COC(=O)CC(O)(O)Oc1ccccc1 | 0.082 |
| COc1ccc(CC(O)(O)C(=O)O)cc1 | 0.187 |
| COC(=O)COc1ccc(C)c(O)c1O | 0.530 |
| COC(=O)C[C@@H](OC(C)=O)c1ccco1 | 0.581 |
| O=C(OCCO)OCOc1ccccc1 | 0.788 |
| COCOC(=O)OCOc1ccccc1 | 1.030 |
| CC(=O)OCC(=O)C[C@@H](O)c1ccco1 | 1.034 |
| COCCC(=O)OC(=O)Cc1ccco1 | 1.260 |

**C12H11NO2S (±0.011 eV)**

| isomer | enthalpy above the lowest of these (eV) |
| --- | --- |
| CSCC(=O)/C=C(\O)c1ccc(C#N)cc1 | 0.000 |
| CSCC(=O)/C=C(/O)c1ccc(C#N)cc1 | 0.570 |

**C11H12N2O (±0.01 eV)**

| isomer | enthalpy above the lowest of these (eV) |
| --- | --- |
| N#Cc1ccc(C[C@@H](N)[C@@H]2CO2)cc1 | 0.000 |
| N#Cc1ccc(C[C@@H](N)[C@H]2CO2)cc1 | 0.010 |

**C4H8N2OSi (±0.008 eV)**

| isomer | enthalpy above the lowest of these (eV) |
| --- | --- |
| NC(=O)/C=C/C=N/[SiH3] | 0.000 |
| NC(=O)/C=C\C=N\[SiH3] | 0.073 |
| NC(=O)/C=C\C=N/[SiH3] | 0.218 |

**C10H13BrCl2F3NOS (±0.013 eV)**

| isomer | enthalpy above the lowest of these (eV) |
| --- | --- |
| CS[C@@]12C[C@@H](OC(F)(F)F)[C@@H](Br)[C@@H]1[C@@H](Cl)C[C@@H](Cl)N2 | 0.000 |
| CS[C@@]12C[C@@H](OC(F)(F)F)[C@H](Br)[C@@H]1[C@@H](Cl)C[C@H](Cl)N2 | 0.019 |
| CS[C@@]12C[C@@H](OC(F)(F)F)[C@H](Br)[C@@H]1[C@H](Cl)C[C@@H](Cl)N2 | 0.089 |
| CS[C@@]12C[C@@H](OC(F)(F)F)[C@@H](Br)[C@H]1[C@H](Cl)C[C@@H](Cl)N2 | 0.305 |

**C7H9BrO3 (±0.02 eV)**

| isomer | enthalpy above the lowest of these (eV) |
| --- | --- |
| CC(=O)C[C@@H](O)/C=C/C(=O)Br | 0.000 |
| CC(=O)CCOC(=O)/C=C/Br | 0.026 |
| C=CO[C@@H](Br)/C=C/CC(=O)O | 0.553 |
| C=C[C@@H](Br)O/C=C\CC(=O)O | 0.582 |
| C=CO[C@@H](/C=C\Br)CC(=O)O | 0.601 |
| C=CO[C@@H](/C=C/Br)OC(C)=O | 0.856 |
| C=CO[C@@H](Br)/C=C\OC(C)=O | 0.880 |
| C=CO[C@@H](Br)/C=C/C(=O)OC | 0.969 |